**Conformers, calculated (isolated molecules, atoms numbered as in the SMILES, hydrogens last, ±0.004 eV)**

N[C@H]1CCC[C@H]2SCC[C@@]12NO

conformer	shape	ΔE (eV)
1	H13-N1-C2-C3 63°; C9-C10-N11-O12 -168°; C10-N11-O12-H28 -126°; N1 on C2 equatorial; S7 on C6 equatorial; C9 on C10 axial; N11 on C10 equatorial	0.000
2	H13-N1-C2-C3 -178°; C9-C10-N11-O12 48°; C10-N11-O12-H28 137°; N1 on C2 equatorial; S7 on C6 equatorial; C9 on C10 axial; N11 on C10 equatorial; hydrogen bond N1-H···O12 2.23 Å	0.048
3	H13-N1-C2-C3 -72°; C9-C10-N11-O12 -179°; C10-N11-O12-H28 123°; N1 on C2 equatorial; S7 on C6 equatorial; C9 on C10 axial; N11 on C10 equatorial	0.104
4	H13-N1-C2-C3 174°; C9-C10-N11-O12 70°; C10-N11-O12-H28 -125°; N1 on C2 equatorial; S7 on C6 equatorial; C9 on C10 axial; N11 on C10 equatorial; hydrogen bond N1-H···O12 2.12 Å	0.118
5	H13-N1-C2-C3 54°; C9-C10-N11-O12 -178°; C10-N11-O12-H28 -114°; N1 on C2 equatorial; S7 on C6 equatorial; C9 on C10 axial; N11 on C10 equatorial	0.132

N[C@H]1CCC[C@@H]2SCC[C@]12NO

conformer	shape	ΔE (eV)
1	H13-N1-C2-C3 -167°; C9-C10-N11-O12 -48°; C10-N11-O12-H28 -126°; N1 on C2 axial; S7 on C6 equatorial; C9 on C10 axial; N11 on C10 equatorial	0.000
2	H13-N1-C2-C3 39°; C9-C10-N11-O12 43°; C10-N11-O12-H28 126°; N1 on C2 equatorial; S7 on C6 axial; C9 on C10 equatorial; N11 on C10 axial	0.003
3	H13-N1-C2-C3 156°; C9-C10-N11-O12 -77°; C10-N11-O12-H28 129°; N1 on C2 axial; S7 on C6 equatorial; C9 on C10 axial; N11 on C10 equatorial	0.016
4	H13-N1-C2-C3 44°; C9-C10-N11-O12 -58°; C10-N11-O12-H28 -52°; N1 on C2 equatorial; S7 on C6 axial; C9 on C10 equatorial; N11 on C10 axial; hydrogen bond O12-H···N1 1.91 Å	0.063
5	H13-N1-C2-C3 69°; C9-C10-N11-O12 161°; C10-N11-O12-H28 79°; N1 on C2 axial; S7 on C6 equatorial; C9 on C10 axial; N11 on C10 equatorial; hydrogen bond O12-H···N1 1.98 Å	0.091

N[C@H]1CCCC[C@H](Br)C1

conformer	shape	ΔE (eV)
1	H10-N1-C2-C3 58°	0.000
2	H10-N1-C2-C3 59°	0.032
3	H10-N1-C2-C3 61°	0.033
4	H10-N1-C2-C3 -62°	0.068
5	H10-N1-C2-C3 -49°	0.118

N[C@H]1CCCC[C@@H](Br)C1

conformer	shape	ΔE (eV)
1	H10-N1-C2-C3 59°	0.000
2	H10-N1-C2-C3 -180°	0.023
3	H10-N1-C2-C3 -61°	0.036
4	H10-N1-C2-C3 -69°	0.039
5	H10-N1-C2-C3 -173°	0.135